Vibrations, calculated (isolated molecules, harmonic)

CCCC(=O)C(=O)C[SiH3], C6H12O2Si:

Harmonic vibrations (cm^-1): 29, 48, 67, 87, 98, 131, 142, 249, 279, 314, 375, 386, 514, 518, 574, 616, 663, 728, 786, 806, 874, 892, 913, 938, 963, 970, 1005, 1068, 1100, 1126, 1154, 1160, 1250, 1271, 1327, 1345, 1418, 1422, 1437, 1449, 1499, 1510, 1516, 1749, 1763, 2264, 2271, 2272, 3036, 3036, 3055, 3066, 3072, 3091, 3114, 3119, 3144
Zero-point energy: 4.530 eV
Entropy at 298.15 K (vibrations below 60 cm^-1 counted as 60): 453.4 J/(mol K)
Rotational constants (GHz): 2.976, 0.596, 0.547

CCCC(=O)C(=O)C[Si](C)(C)C, C9H18O2Si:

Harmonic vibrations (cm^-1): 28, 28, 42, 72, 105, 121, 153, 155, 166, 170, 189, 198, 218, 224, 241, 252, 295, 353, 394, 408, 523, 557, 606, 662, 682, 694, 702, 714, 717, 736, 782, 827, 838, 866, 876, 885, 894, 906, 993, 1066, 1086, 1116, 1132, 1150, 1239, 1277, 1291, 1293, 1300, 1311, 1378, 1405, 1418, 1440, 1449, 1456, 1459, 1460, 1469, 1471, 1477, 1493, 1508, 1517, 1737, 1762, 3024, 3027, 3028, 3037, 3038, 3054, 3064, 3080, 3093, 3102, 3111, 3112, 3114, 3114, 3115, 3118, 3125, 3136
Zero-point energy: 6.876 eV
Entropy at 298.15 K (vibrations below 60 cm^-1 counted as 60): 541.3 J/(mol K)
Rotational constants (GHz): 1.317, 0.450, 0.411

CCCC(=O)C(=O)Cc1ccc(C#N)cc1, C13H13NO2:

Harmonic vibrations (cm^-1): 26, 39, 48, 66, 68, 112, 115, 143, 164, 211, 237, 282, 320, 350, 384, 402, 407, 440, 508, 520, 542, 548, 570, 654, 662, 699, 729, 774, 803, 840, 855, 857, 895, 911, 937, 978, 993, 1010, 1042, 1071, 1096, 1119, 1136, 1187, 1200, 1217, 1226, 1240, 1281, 1296, 1311, 1323, 1350, 1360, 1383, 1426, 1444, 1467, 1470, 1500, 1508, 1511, 1546, 1612, 1658, 1758, 1764, 2282, 3036, 3051, 3061, 3079, 3088, 3113, 3120, 3126, 3144, 3182, 3196, 3209, 3212
Zero-point energy: 6.293 eV
Entropy at 298.15 K (vibrations below 60 cm^-1 counted as 60): 528.2 J/(mol K)
Rotational constants (GHz): 0.906, 0.343, 0.308

CCCC(=O)C(=O)Cc1ccc(N)cc1, C12H15NO2:

Harmonic vibrations (cm^-1): 33, 41, 55, 69, 76, 116, 140, 161, 214, 253, 282, 289, 337, 358, 379, 404, 415, 431, 496, 518, 548, 551, 623, 651, 670, 720, 739, 789, 818, 832, 839, 857, 893, 911, 936, 956, 975, 1008, 1035, 1070, 1091, 1098, 1129, 1146, 1189, 1201, 1224, 1241, 1281, 1296, 1308, 1316, 1346, 1360, 1361, 1382, 1426, 1465, 1468, 1474, 1499, 1506, 1511, 1558, 1633, 1657, 1674, 1755, 1762, 3036, 3047, 3060, 3075, 3085, 3113, 3119, 3123, 3138, 3166, 3173, 3182, 3192, 3568, 3671
Zero-point energy: 6.794 eV
Entropy at 298.15 K (vibrations below 60 cm^-1 counted as 60): 515.9 J/(mol K)
Rotational constants (GHz): 0.945, 0.433, 0.386

CN(C)CC(=O)C(=O)CB(O)O, C6H12BNO4:

Harmonic vibrations (cm^-1): 21, 42, 50, 79, 94, 128, 175, 218, 244, 252, 302, 331, 368, 397, 417, 437, 462, 508, 541, 617, 647, 684, 771, 800, 829, 872, 903, 975, 1040, 1058, 1071, 1074, 1125, 1132, 1149, 1191, 1202, 1203, 1304, 1308, 1328, 1369, 1386, 1447, 1452, 1463, 1467, 1486, 1494, 1506, 1508, 1519, 1751, 1758, 2958, 2961, 3001, 3040, 3084, 3087, 3114, 3130, 3135, 3137, 3683, 3851
Zero-point energy: 5.278 eV
Entropy at 298.15 K (vibrations below 60 cm^-1 counted as 60): 483.4 J/(mol K)
Rotational constants (GHz): 1.899, 0.470, 0.434

CN(C)CC(=O)C(=O)CCC(=O)O, C8H13NO4:

Harmonic vibrations (cm^-1): 21, 25, 50, 52, 59, 94, 138, 186, 245, 251, 257, 298, 312, 347, 388, 419, 441, 479, 510, 545, 596, 614, 654, 709, 753, 822, 870, 945, 968, 992, 1040, 1065, 1073, 1086, 1125, 1159, 1169, 1199, 1212, 1251, 1284, 1307, 1311, 1324, 1387, 1409, 1435, 1446, 1446, 1463, 1467, 1487, 1495, 1506, 1509, 1519, 1766, 1773, 1820, 2954, 2957, 3001, 3056, 3072, 3084, 3085, 3112, 3122, 3126, 3131, 3134, 3773
Zero-point energy: 5.776 eV
Entropy at 298.15 K (vibrations below 60 cm^-1 counted as 60): 507.5 J/(mol K)
Rotational constants (GHz): 1.769, 0.362, 0.338